Computed geometry and vibrations (isolated molecules, Å, at the energy minimum)

CS(=O)(=O)[C@@H]1O[C@@H]1c1ccc(C(F)(F)F)cc1, C10H9F3O3S

Harmonic vibrations (cm^-1): 5, 33, 42, 55, 99, 118, 177, 184, 207, 219, 238, 299, 328, 346, 397, 403, 409, 431, 468, 499, 518, 558, 588, 598, 633, 643, 689, 737, 772, 802, 835, 861, 877, 894, 951, 975, 979, 983, 996, 1039, 1088, 1092, 1125, 1135, 1172, 1181, 1206, 1212, 1224, 1284, 1325, 1343, 1345, 1357, 1366, 1380, 1440, 1449, 1459, 1464, 1565, 1626, 1671, 3066, 3126, 3138, 3169, 3194, 3196, 3200, 3213, 3218
Zero-point energy: 478 kJ/mol
Entropy at 298.15 K (vibrations below 60 cm^-1 counted as 60): 526.0 J/(mol K)
Rotational constants (GHz): 0.984, 0.209, 0.197

26
CS(=O)(=O)[C@@H]1O[C@@H]1c1ccc(C(F)(F)F)cc1 C10H9F3O3S
C -1.437 0.508 1.665
H 0.998 1.282 -0.292
H -2.302 0.081 2.161
C -1.412 1.968 1.586
C -1.205 -0.542 -0.591
H 0.754 -0.968 2.142
H 1.923 -2.494 0.574
H 1.544 2.975 -0.482
O -0.618 1.299 2.547
C -0.547 -1.390 -1.473
H 1.493 2.240 1.146
C 0.391 -1.098 1.132
C -0.733 -0.391 0.711
F 0.547 -3.414 -2.992
O -0.480 4.249 0.849
C 1.031 2.265 0.164
F 1.880 -4.012 -1.408
H -2.062 0.026 -0.923
C 1.331 -2.954 -2.014
H -2.241 2.556 1.968
S -0.595 2.926 0.314
C 1.051 -1.945 0.253
H -0.902 -1.502 -2.487
C 0.579 -2.086 -1.049
O -1.321 2.702 -0.902
F 2.332 -2.280 -2.599

CN[C@@]12CCC[C@@H]1CCCCS2, C10H19NS

Harmonic vibrations (cm^-1): 44, 106, 145, 172, 204, 232, 239, 258, 284, 315, 345, 366, 394, 439, 477, 494, 537, 552, 643, 678, 690, 806, 818, 843, 876, 894, 923, 941, 949, 982, 1001, 1014, 1027, 1056, 1090, 1098, 1115, 1134, 1144, 1162, 1169, 1196, 1214, 1227, 1236, 1270, 1282, 1294, 1310, 1332, 1336, 1349, 1352, 1382, 1387, 1396, 1404, 1450, 1458, 1477, 1480, 1483, 1490, 1493, 1496, 1501, 1511, 1532, 2997, 3001, 3015, 3021, 3025, 3028, 3033, 3043, 3049, 3062, 3068, 3072, 3087, 3096, 3103, 3108, 3118, 3129, 3528
Zero-point energy: 739 kJ/mol
Entropy at 298.15 K (vibrations below 60 cm^-1 counted as 60): 443.0 J/(mol K)
Rotational constants (GHz): 1.089, 0.801, 0.600

31
CN[C@@]12CCC[C@@H]1CCCCS2 C10H19NS
H -0.488 0.768 2.213
C 0.365 -0.125 -2.871
H 2.271 0.677 0.955
H 0.376 2.971 1.634
H -2.609 -0.582 -0.504
N 0.640 -0.441 -1.478
C -0.453 -0.282 -0.521
H 0.686 -0.378 2.824
H -1.826 -1.321 -1.892
H 1.001 -1.382 -1.397
H 2.079 1.411 2.534
H 0.966 -1.375 0.641
C 0.527 2.367 -0.417
H -2.504 -2.921 0.153
H 0.205 0.946 -2.980
C 0.053 -0.809 0.861
H -0.607 -2.553 2.006
H -1.807 -1.269 1.855
H 1.239 1.888 -1.090
C 1.549 1.172 1.610
C -1.719 -1.127 -0.827
H 0.291 3.353 -0.817
S -1.025 1.448 -0.526
C 0.407 0.204 1.941
C -1.568 -2.379 0.030
C 1.109 2.489 0.981
C -1.014 -1.805 1.326
H -0.510 -0.633 -3.291
H -0.843 -3.066 -0.416
H 1.972 3.159 0.925
H 1.236 -0.404 -3.460

CN[C@@]12CCC[C@H]1CCCCS2, C10H19NS

Harmonic vibrations (cm^-1): 80, 94, 132, 138, 192, 214, 236, 249, 271, 299, 317, 352, 408, 430, 483, 509, 544, 618, 674, 693, 739, 757, 789, 828, 852, 912, 915, 924, 942, 963, 1012, 1024, 1032, 1066, 1081, 1107, 1128, 1147, 1153, 1161, 1168, 1208, 1219, 1234, 1246, 1263, 1278, 1295, 1309, 1326, 1332, 1340, 1349, 1370, 1392, 1401, 1412, 1456, 1472, 1476, 1486, 1488, 1493, 1501, 1502, 1510, 1516, 1533, 3003, 3012, 3017, 3026, 3034, 3048, 3055, 3057, 3059, 3066, 3072, 3081, 3088, 3099, 3100, 3113, 3125, 3128, 3565
Zero-point energy: 740 kJ/mol
Entropy at 298.15 K (vibrations below 60 cm^-1 counted as 60): 445.9 J/(mol K)
Rotational constants (GHz): 1.143, 0.774, 0.601

31
CN[C@@]12CCC[C@H]1CCCCS2 C10H19NS
C 0.379 0.673 -2.215
C 0.672 0.435 0.147
H -3.592 -0.438 -0.107
C -0.426 0.592 -0.913
C -2.605 -0.102 0.217
H -0.928 -0.849 3.206
C -0.919 -0.699 2.126
H 2.621 1.439 0.188
C 2.361 -1.196 0.930
H -3.001 -0.207 2.309
H 1.785 2.364 -2.297
H -0.343 -1.528 1.712
H 0.616 -1.588 -0.048
H -1.231 -1.433 -0.831
H -0.855 1.582 -0.730
H -2.672 0.982 0.323
H 3.227 -0.556 0.770
S 0.047 0.802 1.848
C -2.353 -0.718 1.595
H -2.673 -1.765 1.586
H 2.553 0.796 -2.116
C 1.692 1.390 -1.819
H 1.229 2.498 0.009
H 2.669 -2.222 0.742
N 1.306 -0.852 -0.008
H -2.091 -0.322 -1.854
H -0.176 1.211 -2.983
H 0.588 -0.327 -2.592
C 1.645 1.533 -0.283
C -1.584 -0.398 -0.889
H 2.060 -1.097 1.978